Calculated bond dissociation enthalpy by substituent (gas phase, 298.15 K, ±2 kJ/mol)

substituent: molecule; product; bond dissociation enthalpy (kJ/mol)
methylthio: CSc1cscc1Cl; CSc1cs[c]c1Cl + [H]; 497.1
dimethylamino: CN(C)c1cscc1Cl; CN(C)c1cs[c]c1Cl + [H]; 497.8
tert-butyl: CC(C)(C)c1cscc1Cl; CC(C)(C)c1cs[c]c1Cl + [H]; 498.4
benzyl: Clc1cscc1Cc1ccccc1; Clc1[c]scc1Cc1ccccc1 + [H]; 498.6
cyclopropyl: Clc1cscc1C1CC1; Clc1[c]scc1C1CC1 + [H]; 499.0
acetyl: CC(=O)c1cscc1Cl; CC(=O)c1cs[c]c1Cl + [H]; 499.2
aminomethyl: NCc1cscc1Cl; NCc1cs[c]c1Cl + [H]; 499.3
ethyl: CCc1cscc1Cl; CCc1cs[c]c1Cl + [H]; 499.3
methoxy: COc1cscc1Cl; COc1cs[c]c1Cl + [H]; 499.3
carbamoyl: NC(=O)c1cscc1Cl; NC(=O)c1cs[c]c1Cl + [H]; 499.3
phenyl: Clc1cscc1-c1ccccc1; Clc1[c]scc1-c1ccccc1 + [H]; 499.4
methyl: Cc1cscc1Cl; Cc1cs[c]c1Cl + [H]; 499.6
isopropyl: CC(C)c1cscc1Cl; CC(C)c1cs[c]c1Cl + [H]; 499.7
amino: Nc1cscc1Cl; Nc1cs[c]c1Cl + [H]; 499.7
bromo: Clc1cscc1Br; Clc1[c]scc1Br + [H]; 499.8
hydroxy: Oc1cscc1Cl; Oc1cs[c]c1Cl + [H]; 499.9
chloro: Clc1cscc1Cl; Clc1[c]scc1Cl + [H]; 500.1
hydroxymethyl: OCc1cscc1Cl; OCc1cs[c]c1Cl + [H]; 500.2
acetamido: CC(=O)Nc1cscc1Cl; CC(=O)Nc1cs[c]c1Cl + [H]; 500.4
acetoxy: CC(=O)Oc1cscc1Cl; CC(=O)Oc1cs[c]c1Cl + [H]; 500.6
methoxycarbonyl: COC(=O)c1cscc1Cl; COC(=O)c1cs[c]c1Cl + [H]; 500.6
fluoro: Fc1cscc1Cl; Fc1cs[c]c1Cl + [H]; 500.6
vinyl: C=Cc1cscc1Cl; C=Cc1cs[c]c1Cl + [H]; 500.8
ethynyl: C#Cc1cscc1Cl; C#Cc1cs[c]c1Cl + [H]; 500.8
methylsulfonyl: CS(=O)(=O)c1cscc1Cl; CS(=O)(=O)c1cs[c]c1Cl + [H]; 500.8
H: Clc1ccsc1; Clc1[c]scc1 + [H]; 500.9
formyl: O=Cc1cscc1Cl; O=Cc1cs[c]c1Cl + [H]; 501.0
nitro: O=[N+]([O-])c1cscc1Cl; O=[N+]([O-])c1cs[c]c1Cl + [H]; 501.6
carboxy: O=C(O)c1cscc1Cl; O=C(O)c1cs[c]c1Cl + [H]; 501.9
trifluoromethyl: FC(F)(F)c1cscc1Cl; FC(F)(F)c1cs[c]c1Cl + [H]; 502.4
cyano: N#Cc1cscc1Cl; N#Cc1cs[c]c1Cl + [H]; 503.1

vinyl: C=CCC(Br)CO; [CH2]C(Br)CC=C + [OH]; 390.9
fluoro: OCC(Br)CF; [OH] + [CH2]C(Br)CF; 390.9
methyl: CCC(Br)CO; [CH2]C(Br)CC + [OH]; 390.9
H: CC(Br)CO; [CH2]C(C)Br + [OH]; 391.2
ethyl: CCCC(Br)CO; [CH2]C(Br)CCC + [OH]; 391.5
chloro: OCC(Br)CCl; [OH] + [CH2]C(Br)CCl; 391.5
cyano: N#CCC(Br)CO; [CH2]C(Br)CC#N + [OH]; 392.4
methoxy: COCC(Br)CO; [CH2]C(Br)COC + [OH]; 392.6
hydroxymethyl: OCCC(Br)CO; [CH2]C(Br)CCO + [OH]; 392.9
acetoxy: CC(=O)OCC(Br)CO; [CH2]C(Br)COC(C)=O + [OH]; 397.8
dimethylamino: CN(C)CC(Br)CO; [CH2]C(Br)CN(C)C + [OH]; 399.8

amino: NCCNC(=O)C(N)N; [NH]C(N)C(=O)NCCN + [H]; 414.4
methylthio: CSC(N)C(=O)NCCN; CSC([NH])C(=O)NCCN + [H]; 416.6
H: NCCNC(=O)CN; [NH]CC(=O)NCCN + [H]; 416.7
benzyl: NCCNC(=O)C(N)Cc1ccccc1; [NH]C(Cc1ccccc1)C(=O)NCCN + [H]; 418.2
methoxy: COC(N)C(=O)NCCN; COC([NH])C(=O)NCCN + [H]; 418.3
tert-butyl: CC(C)(C)C(N)C(=O)NCCN; CC(C)(C)C([NH])C(=O)NCCN + [H]; 418.5
isopropyl: CC(C)C(N)C(=O)NCCN; CC(C)C([NH])C(=O)NCCN + [H]; 418.7
2-oxopropyl: CC(=O)CC(N)C(=O)NCCN; CC(=O)CC([NH])C(=O)NCCN + [H]; 418.7
ethyl: CCC(N)C(=O)NCCN; CCC([NH])C(=O)NCCN + [H]; 419.3
dimethylamino: CN(C)C(N)C(=O)NCCN; CN(C)C([NH])C(=O)NCCN + [H]; 419.6
fluoro: NCCNC(=O)C(N)F; [NH]C(F)C(=O)NCCN + [H]; 419.6
methyl: CC(N)C(=O)NCCN; CC([NH])C(=O)NCCN + [H]; 420.1
cyclopropyl: NCCNC(=O)C(N)C1CC1; [NH]C(C(=O)NCCN)C1CC1 + [H]; 421.7
hydroxymethyl: NCCNC(=O)C(N)CO; [NH]C(CO)C(=O)NCCN + [H]; 422.1
vinyl: C=CC(N)C(=O)NCCN; C=CC([NH])C(=O)NCCN + [H]; 422.9
carboxy: NCCNC(=O)C(N)C(=O)O; [NH]C(C(=O)O)C(=O)NCCN + [H]; 423.1
phenyl: NCCNC(=O)C(N)c1ccccc1; [NH]C(C(=O)NCCN)c1ccccc1 + [H]; 423.4
ethynyl: C#CC(N)C(=O)NCCN; C#CC([NH])C(=O)NCCN + [H]; 423.7
carbamoyl: NCCNC(=O)C(N)C(N)=O; [NH]C(C(N)=O)C(=O)NCCN + [H]; 424.7
methoxycarbonyl: COC(=O)C(N)C(=O)NCCN; COC(=O)C([NH])C(=O)NCCN + [H]; 424.9
4-chlorophenyl: NCCNC(=O)C(N)c1ccc(Cl)cc1; [NH]C(C(=O)NCCN)c1ccc(Cl)cc1 + [H]; 425.3
mercapto: NCCNC(=O)C(N)S; [NH]C(S)C(=O)NCCN + [H]; 425.7
hydroxy: NCCNC(=O)C(N)O; [NH]C(O)C(=O)NCCN + [H]; 426.5
acetyl: CC(=O)C(N)C(=O)NCCN; CC(=O)C([NH])C(=O)NCCN + [H]; 426.5
aminomethyl: NCCNC(=O)C(N)CN; [NH]C(CN)C(=O)NCCN + [H]; 426.6
formyl: NCCNC(=O)C(N)C=O; [NH]C(C=O)C(=O)NCCN + [H]; 426.9
trifluoromethyl: NCCNC(=O)C(N)C(F)(F)F; [NH]C(C(=O)NCCN)C(F)(F)F + [H]; 427.4
cyano: N#CC(N)C(=O)NCCN; N#CC([NH])C(=O)NCCN + [H]; 427.9
methylsulfonyl: CS(=O)(=O)C(N)C(=O)NCCN; CS(=O)(=O)C([NH])C(=O)NCCN + [H]; 428.7
acetoxy: CC(=O)OC(N)C(=O)NCCN; CC(=O)OC([NH])C(=O)NCCN + [H]; 429.9
nitro: NCCNC(=O)C(N)[N+](=O)[O-]; [NH]C(C(=O)NCCN)[N+](=O)[O-] + [H]; 432.3
acetamido: CC(=O)NC(N)C(=O)NCCN; CC(=O)NC([NH])C(=O)NCCN + [H]; 435.0
bromo: NCCNC(=O)C(N)Br; [NH]C(Br)C(=O)NCCN + [H]; 436.3
chloro: NCCNC(=O)C(N)Cl; [NH]C(Cl)C(=O)NCCN + [H]; 441.4